Heats of reaction, calculated (gas phase, 298.15 K, ±3 kJ/mol)

reaction: reaction enthalpy (kJ/mol)
CC(=O)C=Cc1ccc(N)cc1 + water, O → CC(=O)CC(O)c1ccc(N)cc1: -27.9
CC(=O)C=Cc1ccc(N)cc1 + bromine, BrBr → CC(=O)C(Br)C(Br)c1ccc(N)cc1: -90.9
CC(=O)C=Cc1ccc(N)cc1 + hydrogen cyanide, C#N → CC(O)(C#N)C=Cc1ccc(N)cc1: -32.8
CC(=O)C=Cc1ccc(N)cc1 + methane, C → C=CC(C)=O + Cc1ccc(N)cc1: 40.5
CC(=O)C=Cc1ccc(N)cc1 + water, O → CC(=O)C(O)Cc1ccc(N)cc1: -27.7
CC(=O)C=Cc1ccc(N)cc1 + hydrogen chloride, Cl → CC(=O)CC(Cl)c1ccc(N)cc1: -39.2
CC(=O)C=Cc1ccc(N)cc1 + hydrogen chloride, Cl → CC(=O)C(Cl)Cc1ccc(N)cc1: -36.0
CC(=O)C=Cc1ccc(N)cc1 + 1,3-butadiene, C=CC=C → CC(=O)C1CC=CCC1c1ccc(N)cc1: -144.8
CC(=O)C=Cc1ccco1 + hydroxylamine, NO → CC(C=Cc1ccco1)=NO + water, O: -48.6
CC(=O)C=Cc1ccco1 + hydrogen, [H][H] → CC(=O)CCc1ccco1: -99.9
CC(=O)C=Cc1ccco1 + hydrogen, [H][H] → CC(O)C=Cc1ccco1: -45.8
CC(=O)C=Cc1ccco1 + methane, C → ethane, CC + O=CC=Cc1ccco1: 36.0
CC(=O)C=Cc1ccco1 + water, O → CC(=O)C(O)Cc1ccco1: -27.8
CC(=O)C=Cc1ccco1 + methylamine, CN → CN=C(C)C=Cc1ccco1 + water, O: -2.1
CC(=O)C=Cc1ccco1 + hydrogen chloride, Cl → CC(=O)CC(Cl)c1ccco1: -32.6
CC(=O)C=Cc1ccco1 + bromine, BrBr → CC(=O)C(Br)C(Br)c1ccco1: -85.4
CC(=O)C=Cc1cccs1 + hydrogen, [H][H] → CC(O)C=Cc1cccs1: -49.0
CC(=O)C=Cc1cccs1 + nitric acid, O[N+](=O)[O-] → CC(=O)C=Cc1sccc1[N+](=O)[O-] + water, O: -111.3
CC(=O)C=Cc1cccs1 + bromine, BrBr → CC(=O)C(Br)C(Br)c1cccs1: -85.9
CC(=O)C=Cc1cccs1 + hydrogen chloride, Cl → CC(=O)CC(Cl)c1cccs1: -35.2
CC(=O)C=Cc1cccs1 + hydrogen bromide, Br → CC(=O)C(Br)Cc1cccs1: -44.7
CC(=O)C=Cc1cccs1 + nitric acid, O[N+](=O)[O-] → CC(=O)C=Cc1ccc([N+](=O)[O-])s1 + water, O: -107.6
CC(=O)C=Cc1cccs1 + 1,3-butadiene, C=CC=C → CC(=O)C1CC=CCC1c1cccs1: -148.3
CC(=O)C=Cc1cccs1 + hydrogen cyanide, C#N → CC(O)(C#N)C=Cc1cccs1: -33.5